## Bond strengths of N=CCc1ccccc1 (computed, gas phase, 298.15 K, ±2 kJ/mol)

| bond | radicals formed | bond dissociation enthalpy (kJ/mol) |
| --- | --- | --- |
| C-C | [CH]=N + benzyl radical ([CH2]c1ccccc1) | 322 |
| C-H | N=C[CH]c1ccccc1 + hydrogen atom ([H]) | 356 |
| N-H | [N]=CCc1ccccc1 + hydrogen atom ([H]) | 377 |
| C-C | [CH2]C=N + phenyl radical ([c]1ccccc1) | 386 |
| C-H | N=[C]Cc1ccccc1 + hydrogen atom ([H]) | 404 |
| C-H | N=CCc1c[c]ccc1 + hydrogen atom ([H]) | 471 |
| C-H | N=CCc1[c]cccc1 + hydrogen atom ([H]) | 471 |
| C-H | N=CCc1cc[c]cc1 + hydrogen atom ([H]) | 473 |